Relaxed molecules: calculated positions (Å); atoms in the order of the SMILES, hydrogens last

F1: at (-0.816, 1.626, 1.966)
C2: at (-0.779, 2.019, 0.653)
F3: at (-0.799, 3.386, 0.639)
Si4: at (0.833, 1.372, -0.135)
C5: at (0.809, -0.500, 0.054)
O6: at (-0.384, -0.954, -0.626)
C7: at (-0.561, -2.284, -0.623)
F8: at (-0.643, -2.787, 0.610)
F9: at (0.436, -2.930, -1.237)
F10: at (-1.686, -2.550, -1.260)
H11: at (-1.702, 1.673, 0.187)
H12: at (0.868, 1.751, -1.555)
H13: at (1.974, 1.923, 0.613)
H14: at (1.688, -0.965, -0.392)
H15: at (0.761, -0.781, 1.106)

Bonds of each atom but hydrogen, with their lengths:
F1: C2 1.371
C2: F1 1.371, F3 1.367, Si4 1.907, H11 1.090
F3: C2 1.367
Si4: C2 1.907, C5 1.882, H12 1.470, H13 1.471
C5: Si4 1.882, O6 1.446, H14 1.090, H15 1.090
O6: C5 1.446, C7 1.342
C7: O6 1.342, F8 1.334, F9 1.337, F10 1.320
F8: C7 1.334
F9: C7 1.337
F10: C7 1.320

SMILES: FC(F)[SiH2]COC(F)(F)F


C1: at (3.577, 0.523, -0.654)
C2: at (2.165, 0.916, -0.320)
C3: at (1.347, 1.679, -1.317)
C4: at (1.019, 0.232, -1.020)
C5: at (-0.221, -0.139, -0.298)
C6: at (-0.761, 0.650, 0.721)
C7: at (-1.917, 0.275, 1.390)
C8: at (-2.578, -0.909, 1.060)
N9: at (-3.780, -1.258, 1.693)
C10: at (-2.051, -1.701, 0.042)
C11: at (-0.892, -1.317, -0.619)
H12: at (3.889, -0.352, -0.084)
H13: at (4.275, 1.333, -0.442)
H14: at (3.662, 0.281, -1.715)
H15: at (1.981, 1.153, 0.721)
H16: at (1.803, 1.903, -2.270)
H17: at (0.648, 2.419, -0.956)
H18: at (1.311, -0.476, -1.786)
H19: at (-0.275, 1.575, 1.006)
H20: at (-2.314, 0.907, 2.174)
H21: at (-3.963, -2.248, 1.696)
H22: at (-3.873, -0.877, 2.620)
H23: at (-2.552, -2.620, -0.234)
H24: at (-0.500, -1.951, -1.406)

Bonds of each atom but hydrogen, with their lengths:
C1: C2 1.503, H12 1.090, H13 1.090, H14 1.092
C2: C1 1.503, C3 1.498, C4 1.507, H15 1.083
C3: C2 1.498, C4 1.513, H16 1.080, H17 1.080
C4: C2 1.507, C3 1.513, C5 1.482, H18 1.083
C5: C4 1.482, C6 1.397, C11 1.393
C6: C5 1.397, C7 1.387, H19 1.083
C7: C6 1.387, C8 1.396, H20 1.082
C8: C7 1.396, N9 1.403, C10 1.393
N9: C8 1.403, H21 1.007, H22 1.007
C10: C8 1.393, C11 1.388, H23 1.082
C11: C5 1.393, C10 1.388, H24 1.084

Aromatic bonds: C5:C6, C5:C11, C6:C7, C7:C8, C8:C10, C10:C11

SMILES: C[C@H]1C[C@@H]1c1ccc(N)cc1


C1: at (1.844, 1.641, 0.974)
C2: at (1.331, 0.556, 0.866)
C3: at (0.698, -0.752, 0.724)
C4: at (-0.504, -0.764, -0.184)
C5: at (-0.976, 0.307, -0.822)
S6: at (-2.361, 0.375, -1.890)
H7: at (2.303, 2.591, 1.078)
H8: at (1.438, -1.464, 0.350)
H9: at (0.406, -1.113, 1.713)
H10: at (-0.991, -1.725, -0.300)
H11: at (-0.492, 1.268, -0.706)
H12: at (-2.696, -0.917, -1.800)

Bonds of each atom but hydrogen, with their lengths:
C1: C2 1.205, H7 1.060
C2: C1 1.205, C3 1.460
C3: C2 1.460, C4 1.506, H8 1.093, H9 1.093
C4: C3 1.506, C5 1.333, H10 1.084
C5: C4 1.333, S6 1.750, H11 1.082
S6: C5 1.750, H12 1.338

Double bond: C4=C5
Triple bond: C1#C2

C4=C5 E: C3 and S6 on opposite sides

SMILES: C#CC/C=C/S